## Computed isomers (isolated molecules, 298.15 K, ±0.3 kcal/mol)

### C12H18ClN7O2S

isomer,relative enthalpy (kcal/mol)
COc1cnc(/N=N/[C@]2([C@H](N)/C=N/O)C[C@@H](SC)N2CCl)nc1,2.3
COc1cnc(/N=N/[C@]2([C@H](N)/C=N\O)C[C@H](SC)N2CCl)nc1,0.0
COc1cnc(/N=N/[C@]2([C@H](N)/C=N\O)C[C@@H](SC)N2CCl)nc1,3.8
COc1cnc(/N=N/[C@]2([C@H](N)/C=N/O)C[C@H](SC)N2CCl)nc1,3.8

### C14H16O2

isomer,relative enthalpy (kcal/mol)
C=CC[C@H]1COC(=O)[C@@H]1Cc1ccccc1,0.0
C=CC[C@H]1COC(=O)[C@H]1Cc1ccccc1,1.4